## Molecules in contact (computed, isolated molecules, best geometry found, against the relaxed molecules far apart, machine-learned potential, ±0.1 kcal/mol)

| pair | binding energy (kcal/mol) |
| --- | --- |
| CBCCl with F | 5.9 |